**Bond dissociation enthalpies, calculated (gas phase, 298.15 K, machine-learned potential, ±0.02 eV)**

CSCC=CC(C)C:

bond,radicals formed,bond dissociation enthalpy (eV)
C-H,CSCC=[C]C(C)C + [H] (hydrogen atom),4.712
C-H,CSC[C]=CC(C)C + [H] (hydrogen atom),4.707
C-H,[CH2]C(C)C=CCSC + [H] (hydrogen atom),4.426
C-C,[CH]=CCSC + C[CH]C (isopropyl radical),4.330
C-C,[CH2]SC + [CH]=CC(C)C,4.096
C-H,[CH2]SCC=CC(C)C + [H] (hydrogen atom),4.070
C-H,CS[CH]C=CC(C)C + [H] (hydrogen atom),3.603
C-H,CSCC=C[C](C)C + [H] (hydrogen atom),3.593
C-S,[CH3] (methyl radical) + CC(C)C=CC[S],3.244
C-C,C[CH]C=CCSC + [CH3] (methyl radical),3.223
C-S,C[S] + [CH2]C=CC(C)C,2.592

CCC(=C=O)C(F)(F)F:

bond,radicals formed,bond dissociation enthalpy (eV)
C-F,CCC(=C=O)[C](F)F + [F] (fluorine atom),5.298
C-H,[CH2]CC(=C=O)C(F)(F)F + [H] (hydrogen atom),4.432
C-C,CC[C]=C=O + F[C](F)F,4.253
C-C,[CH2]C (ethyl radical) + O=C=[C]C(F)(F)F,4.235
C-H,C[CH]C(=C=O)C(F)(F)F + [H] (hydrogen atom),3.933
C-C,[CH3] (methyl radical) + [CH2]C(=C=O)C(F)(F)F,3.523